## Heats of reaction, calculated (isolated molecules, 298.15 K, ±0.03 eV)

reaction: type | heat of reaction (eV) | Gibbs energy of reaction (eV)
CN(CC(N)=O)C(=O)CC(=O)O + chlorine, ClCl -> CN(C(=O)CC(=O)O)C(Cl)C(N)=O + hydrogen chloride, Cl: chlorination of a saturated carbon | -1.158 | -1.144
CN(CC(N)=O)C(=O)CC(=O)O + methane, C -> CC(=O)N(C)CC(N)=O + acetic acid, CC(=O)O: exchange of groups with methane | 0.026 | -0.116
CN(CC(N)=O)C(=O)CC(=O)O + methane, C -> acetamide, CC(N)=O + CN(C)C(=O)CC(=O)O: exchange of groups with methane | 0.199 | -0.001
CN(CC(N)=O)C(=O)CC(=O)O + methylamine, CN -> CNC(=O)CC(=O)N(C)CC(N)=O + water, O: condensation of the acid with methylamine | -0.387 | -0.354
CN(CC(N)=O)C(=O)CC(C)(C)C + water, O -> CC(C)(C)CC(=O)O + CNCC(N)=O: hydrolysis of the C(=O)-N bond | 0.237 | 0.131
CN(CC(N)=O)C(=O)CC(C)(C)C + chlorine, ClCl -> CC(C)(C)CC(=O)N(CCl)CC(N)=O + hydrogen chloride, Cl: chlorination of a saturated carbon | -1.307 | -1.276
CN(CC(N)=O)C(=O)CC(C)(C)C + chlorine, ClCl -> CN(CC(N)=O)C(=O)CC(C)(C)CCl + hydrogen chloride, Cl: chlorination of a saturated carbon | -1.290 | -1.270
CN(CC(N)=O)C(=O)CC(C)(C)C + water, O -> CN(CC(=O)O)C(=O)CC(C)(C)C + ammonia, N: hydrolysis of the C(=O)-N bond | 0.136 | 0.136
CN(CC(N)=O)C(=O)CC(F)(F)F + methane, C -> CCC(F)(F)F + CN(C=O)CC(N)=O: exchange of groups with methane | 0.064 | -0.051
CN(CC(N)=O)C(=O)CC(F)(F)F + water, O -> CNCC(N)=O + O=C(O)CC(F)(F)F: hydrolysis of the C(=O)-N bond | 0.279 | 0.176
CN(CC(N)=O)C(=O)CC(F)(F)F + chlorine, ClCl -> CN(CC(N)=O)C(=O)C(Cl)C(F)(F)F + hydrogen chloride, Cl: chlorination of a saturated carbon | -0.924 | -0.896
CN(CC(N)=O)C(=O)CC(F)(F)F + chlorine, ClCl -> CN(C(=O)CC(F)(F)F)C(Cl)C(N)=O + hydrogen chloride, Cl: chlorination of a saturated carbon | -1.151 | -1.132
CN(CC(N)=O)C(=O)CC1CC1 + hydrogen, [H][H] -> CC(C)CC(=O)N(C)CC(N)=O: opening of the three-membered ring with hydrogen | -1.672 | -1.341
CN(CC(N)=O)C(=O)CC1CC1 + methane, C -> ethylcyclopropane, CCC1CC1 + CN(C=O)CC(N)=O: exchange of groups with methane | 0.271 | 0.159
CN(CC(N)=O)C(=O)CC1CC1 + hydrogen, [H][H] -> CCCCC(=O)N(C)CC(N)=O: opening of the three-membered ring with hydrogen | -1.604 | -1.285
CN(CC(N)=O)C(=O)CC1CC1 + water, O -> CNCC(N)=O + carboxymethylcyclopropane, O=C(O)CC1CC1: hydrolysis of the C(=O)-N bond | 0.242 | 0.132
CN(CC(N)=O)C(=O)CC=O + hydrogen, [H][H] -> CN(CC(N)=O)C(=O)CCO: hydrogenation of the C=O bond | -0.921 | -0.519
CN(CC(N)=O)C(=O)CC=O + chlorine, ClCl -> CN(CC(N)=O)C(=O)C(Cl)C=O + hydrogen chloride, Cl: chlorination of a saturated carbon | -1.071 | -1.034
CN(CC(N)=O)C(=O)CC=O + hydroxylamine, NO -> CN(CC(N)=O)C(=O)CC=NO + water, O: oxime formation | -0.617 | -0.546
CN(CC(N)=O)C(=O)CC=O + hydrogen cyanide, C#N -> CN(CC(N)=O)C(=O)CC(O)C#N: addition of hydrogen cyanide to the carbonyl group | -0.730 | -0.208
CN(CC(N)=O)C(=O)CCN + chlorine, ClCl -> CN(CC(N)=O)C(=O)CC(N)Cl + hydrogen chloride, Cl: chlorination of a saturated carbon | -1.484 | -1.443
CN(CC(N)=O)C(=O)CCN + water, O -> CN(CC(=O)O)C(=O)CCN + ammonia, N: hydrolysis of the C(=O)-N bond | 0.151 | 0.146
CN(CC(N)=O)C(=O)CCN + chlorine, ClCl -> CN(C(=O)CCN)C(Cl)C(N)=O + hydrogen chloride, Cl: chlorination of a saturated carbon | -1.161 | -1.119
CN(CC(N)=O)C(=O)CCN + water, O -> CNCC(N)=O + NCCC(=O)O: hydrolysis of the C(=O)-N bond | 0.266 | 0.181
CN(CC(N)=O)C(=O)CCl + water, O -> CN(CC(N)=O)C(=O)CO + hydrogen chloride, Cl: exchange of chlorine for hydroxyl | 0.042 | 0.064
CN(CC(N)=O)C(=O)CCl + chlorine, ClCl -> CN(CC(N)=O)C(=O)C(Cl)Cl + hydrogen chloride, Cl: chlorination of a saturated carbon | -1.054 | -1.016
CN(CC(N)=O)C(=O)CCl + water, O -> CN(CC(=O)O)C(=O)CCl + ammonia, N: hydrolysis of the C(=O)-N bond | 0.134 | 0.122
CN(CC(N)=O)C(=O)CCl + chlorine, ClCl -> CN(C(=O)CCl)C(Cl)C(N)=O + hydrogen chloride, Cl: chlorination of a saturated carbon | -1.144 | -1.123
CN(CC(N)=O)C(=O)CN + water, O -> CNCC(N)=O + glycine, NCC(=O)O: hydrolysis of the C(=O)-N bond | 0.246 | 0.172
CN(CC(N)=O)C(=O)CN + chlorine, ClCl -> CN(CC(N)=O)C(=O)C(N)Cl + hydrogen chloride, Cl: chlorination of a saturated carbon | -1.436 | -1.377
CN(CC(N)=O)C(=O)CN + chlorine, ClCl -> NCC(=O)N(CCl)CC(N)=O + hydrogen chloride, Cl: chlorination of a saturated carbon | -1.253 | -1.208
CN(CC(N)=O)C(=O)CN + methane, C -> ethylamine, CCN + CN(C=O)CC(N)=O: exchange of groups with methane | 0.294 | 0.229
CN(CC(N)=O)C(=O)CS + chlorine, ClCl -> CN(CC(N)=O)C(=O)C(S)Cl + hydrogen chloride, Cl: chlorination of a saturated carbon | -1.122 | -1.069
CN(CC(N)=O)C(=O)CS + water, O -> CN(CC(=O)O)C(=O)CS + ammonia, N: hydrolysis of the C(=O)-N bond | 0.155 | 0.174
CN(CC(N)=O)C(=O)CS + methane, C -> CCS + CN(C=O)CC(N)=O: exchange of groups with methane | 0.232 | 0.153
CN(CC(N)=O)C(=O)CS + methane, C -> acetamide, CC(N)=O + CN(C)C(=O)CS: exchange of groups with methane | 0.263 | 0.084
CN(CC(N)=O)C(=O)CS(C)(=O)=O + water, O -> CN(CC(=O)O)C(=O)CS(C)(=O)=O + ammonia, N: hydrolysis of the C(=O)-N bond | 0.180 | 0.179
CN(CC(N)=O)C(=O)CS(C)(=O)=O + chlorine, ClCl -> CN(CC(N)=O)C(=O)C(Cl)S(C)(=O)=O + hydrogen chloride, Cl: chlorination of a saturated carbon | -0.945 | -0.920
CN(CC(N)=O)C(=O)CS(C)(=O)=O + methane, C -> CC(=O)N(C)CC(N)=O + dimethyl sulfone, CS(C)(=O)=O: exchange of groups with methane | 0.139 | 0.012
CN(CC(N)=O)C(=O)CS(C)(=O)=O + chlorine, ClCl -> CN(CC(N)=O)C(=O)CS(=O)(=O)CCl + hydrogen chloride, Cl: chlorination of a saturated carbon | -0.847 | -0.811
CN(CC(N)=O)C(=O)C[N+](=O)[O-] + water, O -> CN(CC(=O)O)C(=O)C[N+](=O)[O-] + ammonia, N: hydrolysis of the C(=O)-N bond | 0.158 | 0.133
CN(CC(N)=O)C(=O)C[N+](=O)[O-] + chlorine, ClCl -> CN(C(=O)C[N+](=O)[O-])C(Cl)C(N)=O + hydrogen chloride, Cl: chlorination of a saturated carbon | -1.122 | -1.121
CN(CC(N)=O)C(=O)C[N+](=O)[O-] + 3 hydrogen, [H][H] -> CN(CC(N)=O)C(=O)CN + 2 water, O: reduction of the nitro group with hydrogen | -4.701 | -4.597
CN(CC(N)=O)C(=O)C[N+](=O)[O-] + water, O -> CNCC(N)=O + O=C(O)C[N+](=O)[O-]: hydrolysis of the C(=O)-N bond | 0.324 | 0.213
CN(CC1CC1)C(=O)CBr + chlorine, ClCl -> CN(C(=O)CBr)C(Cl)C1CC1 + hydrogen chloride, Cl: chlorination of a saturated carbon | -1.406 | -1.375
CN(CC1CC1)C(=O)CBr + hydrogen, [H][H] -> CCCCN(C)C(=O)CBr: opening of the three-membered ring with hydrogen | -1.558 | -1.241
CN(CC1CC1)C(=O)CBr + water, O -> CNCC1CC1 + O=C(O)CBr: hydrolysis of the C(=O)-N bond | 0.372 | 0.279
CN(CC1CC1)C(=O)CBr + methane, C -> bromoethane, CCBr + CN(C=O)CC1CC1: exchange of groups with methane | 0.136 | 0.022